**Electron affinities of radicals, calculated (gas phase, 298.15 K, machine-learned potential, ±3 kJ/mol)**

radical: anion, electron affinity (kJ/mol)
[NH]Nc1cc(C(=O)O)cc2nn(CN)nc12: [NH-]Nc1cc(C(=O)O)cc2nn(CN)nc12, 132
NCn1nc2cc(C(=O)O)cc([N]N)c2n1: NCn1nc2cc(C(=O)O)cc([N-]N)c2n1, 159
NCn1ccc(COC[O])c1: NCn1ccc(COC[O-])c1, 224
NCn1ncc([O])n1: NCn1ncc([O-])n1, 237
NCn1nc2cc(C([O])=O)cc(NN)c2n1: NCn1nc2cc(C(=O)[O-])cc(NN)c2n1, 363